## Tautomeric equilibria (computed, isolated molecules, 298.15 K, ±0.5 kcal/mol)

tautomer A: tautomer B, ΔH (A to B) (kcal/mol), ΔG (A to B) (kcal/mol)
- CN(CF)C(O)=CC(C)(C)C: CN(CF)C(=O)CC(C)(C)C, -23.6, -24.0